**Electron affinities of radicals (computed, isolated molecules, 298.15 K, ±2 kJ/mol)**

radical                 anion                    electron affinity (kJ/mol)
[CH2]C(=O)OCSCC(C)(C)C  [CH2-]C(=O)OCSCC(C)(C)C  208
CC(=O)OCS[CH]C(=O)O     CC(=O)OCS[CH-]C(=O)O     210
[CH2]C(=O)OCSCC(C)C     [CH2-]C(=O)OCSCC(C)C     213
CC(=O)OCS[CH]C=O        CC(=O)OCS[CH-]C=O        218
[CH2]C(=O)OCSCC=O       [CH2-]C(=O)OCSCC=O       234
[CH2]C(=O)OCSCC(=O)O    [CH2-]C(=O)OCSCC(=O)O    245
CC(=O)OCSCC([O])=O      CC(=O)OCSCC(=O)[O-]      361